Electron affinities of radicals, calculated (isolated molecules, 298.15 K, ±0.5 kcal/mol)

radical: anion | electron affinity (kcal/mol)
C#Cc1cocc1C[NH]: C#Cc1cocc1C[NH-] | 22.1
[NH]c1ccc(S)cc1N: [NH-]c1ccc(S)cc1N | 39.4
[NH]c1cc(S)ccc1N: [NH-]c1cc(S)ccc1N | 39.7
Nc1ccc([S])cc1N: Nc1ccc([S-])cc1N | 46.5
C#Cc1cocc1C[O]: C#Cc1cocc1C[O-] | 50.4
Cc1cc(O)ccc1[S]: Cc1cc(O)ccc1[S-] | 51.2
Cc1cc([O])ccc1S: Cc1cc([O-])ccc1S | 54.2
[S]c1ccccc1Cl: [S-]c1ccccc1Cl | 60.1
[C]#Cc1ccoc1: [C-]#Cc1ccoc1 | 70.5
[C]#Cc1cocc1C=C: [C-]#Cc1cocc1C=C | 73.1
[C]#Cc1cocc1CN: [C-]#Cc1cocc1CN | 75.1
[C]#Cc1cocc1F: [C-]#Cc1cocc1F | 75.1
[C]#Cc1cocc1Br: [C-]#Cc1cocc1Br | 75.7
[C]#Cc1cocc1CO: [C-]#Cc1cocc1CO | 78.8
[C]#Cc1cocc1C#N: [C-]#Cc1cocc1C#N | 81.6